**Computed enthalpies of isomers (gas phase, 298.15 K, ±1.3 kJ/mol)**

**C12H15N3O3**

isomer                                    ΔH relative to the lowest isomer listed (kJ/mol)
CC(=O)N[C@@H]1C[C@H](OC(=O)c2cccnc2)CN1   0
CC(=O)N[C@@H]1C[C@@H](OC(=O)c2cccnc2)CN1  5

**C9H17NO2**

isomer                        ΔH relative to the lowest isomer listed (kJ/mol)
CC(C)(C)[C@@H]1CCN(C(=O)O)C1  0
COC(=O)[C@@H]1CCN(C(C)C)C1    106

**C17H27N3O**

isomer                                              ΔH relative to the lowest isomer listed (kJ/mol)
CN(c1ccon1)[C@@H]1C[C@@H]2CCCC[C@@]23CCCC[C@@H]3N1  0
CN(c1ccon1)[C@@H]1C[C@@H]2CCCC[C@]23CCCC[C@@H]3N1   5
CN(c1ccon1)[C@@H]1C[C@@H]2CCCC[C@@]23CCCC[C@H]3N1   27
CN(c1ccon1)[C@@H]1C[C@@H]2CCCC[C@]23CCCC[C@H]3N1    58

**C17H13NO**

isomer                          ΔH relative to the lowest isomer listed (kJ/mol)
Oc1cccc2ccc(/N=C/c3ccccc3)cc12  0
Oc1cccc2ccc(/N=C\c3ccccc3)cc12  21